Calculated bond dissociation enthalpy by substituent (gas phase, 298.15 K, from a machine-learned potential, ±0.03 eV)

| substituent | molecule | product | bond dissociation enthalpy (eV) |
| --- | --- | --- | --- |
| isopropenyl | C=C(C)CC(CO)c1ccc(F)cc1 | [CH2]C(=C)C + OC[CH]c1ccc(F)cc1 | 2.862 |
| 4-aminophenyl | Nc1ccc(CC(CO)c2ccc(F)cc2)cc1 | [CH2]c1ccc(N)cc1 + OC[CH]c1ccc(F)cc1 | 2.910 |
| propynyl | CC#CCC(CO)c1ccc(F)cc1 | [CH2]C#CC + OC[CH]c1ccc(F)cc1 | 2.942 |
| H | CC(CO)c1ccc(F)cc1 | [CH3] + OC[CH]c1ccc(F)cc1 | 3.449 |
| trifluoromethoxy | OCC(COC(F)(F)F)c1ccc(F)cc1 | OC[CH]c1ccc(F)cc1 + [CH2]OC(F)(F)F | 3.465 |